**Conformers of CSc1ccc(C)nc1, calculated (gas phase, atoms numbered as in the SMILES, hydrogens last, ±0.004 eV)**

| conformer | shape | relative energy (eV) |
| --- | --- | --- |
| 1 | C1-S2-C3-C4 -177° | 0.000 |
| 2 | C1-S2-C3-C4 99° | 0.016 |